**Reaction thermochemistry, computed (isolated molecules, 298.15 K, from a machine-learned potential, ±0.7 kcal/mol)**

reaction: ΔH (kcal/mol) | Gibbs energy of reaction (kcal/mol) | log10 K
- C=CC(OC(C)=O)C(C)(C)C + hydrogen chloride (Cl) -> CC(=O)OC(CCCl)C(C)(C)C: -15.1 | -4.4 | 3.2